# Enthalpies of isomers (computed, gas phase, 298.15 K)

## C8H9OP (±1.9 kJ/mol)

{"isomer": "O=CC[P@H]c1ccccc1", "relative_enthalpy_kj_per_mol": 0}
{"isomer": "P/C=C/Oc1ccccc1", "relative_enthalpy_kj_per_mol": 72}
{"isomer": "CC#CC[P@H]c1ccco1", "relative_enthalpy_kj_per_mol": 193}

## C14H25ClN4O2Si (±1.3 kJ/mol)

{"isomer": "C[Si](C)(CCO)N1[C@@H](CNC(=O)c2ccc[nH]2)NCC[C@H]1Cl", "relative_enthalpy_kj_per_mol": 0}
{"isomer": "C[Si](C)(CCO)N1[C@H](Cl)CCN[C@H]1CNC(=O)c1ccc[nH]1", "relative_enthalpy_kj_per_mol": 11}

## C3H6N2O2 (±0.7 kJ/mol)

{"isomer": "N/C=N\\C(=O)CO", "relative_enthalpy_kj_per_mol": 0}
{"isomer": "N/C=N/C(=O)CO", "relative_enthalpy_kj_per_mol": 5}

## C5H6F2N2O2 (±0.9 kJ/mol)

{"isomer": "NC(=O)/C=N/C(=O)CC(F)F", "relative_enthalpy_kj_per_mol": 0}
{"isomer": "NC(=O)/C=N\\C(=O)CC(F)F", "relative_enthalpy_kj_per_mol": 9}

## C8H16OS (±0.8 kJ/mol)

{"isomer": "CC(C)(C)[C@H]1C[C@@H](S)CO1", "relative_enthalpy_kj_per_mol": 0}
{"isomer": "CC(C)(C)[C@H]1C[C@H](S)CO1", "relative_enthalpy_kj_per_mol": 0}

## C10H10N2O3 (±3 kJ/mol)

{"isomer": "COc1ccc([C@H]2NC(=O)NC2=O)cc1", "relative_enthalpy_kj_per_mol": 0}
{"isomer": "O=C1NC(=O)[C@H](c2ccncc2)[C@H]1CO", "relative_enthalpy_kj_per_mol": 9}
{"isomer": "N[C@H]1C(=O)NC(=O)[C@@H]1Oc1ccccc1", "relative_enthalpy_kj_per_mol": 42}
{"isomer": "CO[C@H]1C(=O)NC(=O)[C@@H]1c1ccncc1", "relative_enthalpy_kj_per_mol": 65}
{"isomer": "NC(=O)[C@H]1NC(=O)[C@@H]1Oc1ccccc1", "relative_enthalpy_kj_per_mol": 100}
{"isomer": "COc1ccc(N[C@H](C#N)C(=O)O)cc1", "relative_enthalpy_kj_per_mol": 138}
{"isomer": "C[C@H]1C(=O)N[C@@H]1c1ccc([N+](=O)[O-])cc1", "relative_enthalpy_kj_per_mol": 345}
{"isomer": "O=C1[C@@H]([N+](=O)[O-])CC[C@H]1c1ccncc1", "relative_enthalpy_kj_per_mol": 357}